**Isomers, calculated (isolated molecules, 298.15 K, ±0.3 kcal/mol)**

C14H29BN4O4

isomer,relative enthalpy (kcal/mol)
CC(C)N(N)[C@H]1CCCN(C[C@@]2(C(N)=O)CC[C@@H](B(O)O)O2)C1,7.3
CC(C)N(N)[C@H]1CCCN(C[C@]2(C(N)=O)CC[C@@H](B(O)O)O2)C1,3.4
CC(C)N(N)[C@H]1CCCN(C[C@@]2(C(N)=O)CC[C@H](B(O)O)O2)C1,2.7
CC(C)N(N)[C@H]1CCCN(C[C@]2(C(N)=O)CC[C@H](B(O)O)O2)C1,0.0

C5H10BrP

isomer,relative enthalpy (kcal/mol)
CP(C)[C@H]1C[C@@H]1Br,7.4
CP(C)/C=C/CBr,0.0